**Torsional energies (calculated, isolated molecules, the rest relaxed at each angle, atoms numbered as in the SMILES, hydrogens last, ±0.1 kcal/mol)**

COc1cncs1

C1-O2-C3-C4 angle (degrees),energy (kcal/mol)
-120,1.5
-60,2.2
0,0.0
60,2.2
120,1.5
180,1.1

C=C(C)/C=N/C(C)=O

C4-N5-C6-C7 angle (degrees),energy (kcal/mol)
-120,0.2
-60,2.4
0,5.1
60,2.4
120,0.2
180,1.0

C/C=C/c1ccc(C#N)cc1

C2-C3-C4-C5 angle (degrees),energy (kcal/mol)
-120,2.0
-60,2.0
0,0.0
60,2.0
120,2.0
180,0.0